# Molecules heated until they break, 1.5 ps at each temperature, calculated

| SMILES | first breaks at (K) | bonds broken | pieces |
| --- | --- | --- | --- |
| O=C(Nc1ccc(C(F)(F)F)cc1)c1ccc(C2CCCC(c3ccc(C(=O)Nc4ccc(C(F)(F)F)cc4)cc3)C2)cc1 | 4000 | 4 C–C and C–N | C16H12F3NO, C7H5F3N, C8H7, C2H4 (ethylene) and CO |
| O=C(OF)c1cc2c(C(=O)OF)c(C(=O)OF)c(C(=O)OF)c(C(=O)OF)c2c(C(=O)OF)c1C(=O)OF | 2500 | C–C, C–O and 2 F–O | C16HF5O12, CO2 (carbon dioxide) and 2 F |
| C1CCC(C2CCCC(PC34CC5CC(CC(C5)C3)C4)C2)CC1 | 2500 | C–C | C16H26P and C6H11 |
| C=COC(=O)N(C(=O)OC=C)C(=O)OC=C | none up to 4000 | none | C9H9NO6 |
| COC(C)(C)NNC(=O)c1ccccc1C(=O)NNC(C)(C)OC | 4000 | C–C, C–H, C–N, C–O and N–N | C11H15N2O2, C3H7N, CH2O, H2N and CO (carbon monoxide) |
| O/C=C/C[Si](C/C=C/O)(C/C=C/O)C/C=C/O | 4000 | C–H and 2 C–Si | C6H9O2Si, 2 C3H5O and H |
| C=CNC(=O)Bc1ccc(C(=O)NP)c2cc(C(C)(C)Cl)cc(C)c12 | 2500 | B–C and C–N | C17H21BClN2OP and CO |
| SB1NBNBN1S | 4000 | B–H | B3H5N3S2 and H |
| COONOOC | 1000 | 2 O–O | 2 CH3O and HNO2 |
| [SiH3]PC=CC1COC(S)COCCO1 | 4000 | C–C, 3 C–H, 3 C–O, C–S and P–Si | C3H4OP, C2H4, C2H2O, H3Si, CHO and 2 other small pieces |
| O=C(OC12CC(CO)(C1)C2)[SiH]1O[SiH2]O[Si](C(=O)OC23CC(CO)(C2)C3)(C(=O)OC23CC(CO)(C2)C3)O1 | 3200 | 2 C=O, 6 C–C, C–H, 3 C–O and 3 C–Si | C6H9O, C6H8O, Si3H4O5, C4H7O, C2H2O and 3 CO |
| C(#Cc1ccccc1)Sc1ccc(SC#Cc2ccccc2)s1 | none up to 4000 | none | C20H12S3 |